## Computed enthalpies of isomers (isolated molecules, 298.15 K, ±0.03 eV)

### C8H5BrN2O2

isomer: enthalpy above the lowest of these (eV)
O=C(O)c1nc2ccc(Br)cc2[nH]1: 0.000
O=C(O)c1ccc2nc(Br)[nH]c2c1: 0.075
O=C(O)c1cc2c(Br)c[nH]c2cn1: 0.409
O=CCc1ccc(Br)c2nnoc12: 2.978
O=[N+]([O-])c1c[nH]c2cc(Br)ccc12: 3.512

### C11H11F3N2

CC(C)c1nc2ccc(C(F)(F)F)cc2[nH]1: 0.000
CC(C)c1ccc2nc(C(F)(F)F)[nH]c2c1: 0.331
CN(C)c1ccc2c(C(F)(F)F)c[nH]c2c1: 0.949
CN(C)c1c[nH]c2cc(C(F)(F)F)ccc12: 1.015